## Computed reaction enthalpies from bond strengths (gas phase, 298.15 K, bond dissociation enthalpies in kJ/mol, ±2 kJ/mol)

CC(=O)OC(CC=O)C(C)(C)C + hydrogen sulfide (S) -> CC(=O)OS + CC(C)(C)CCC=O; broken O-C in CC(=O)OC(CC=O)C(C)(C)C 374.6, S-H in hydrogen sulfide (S) 380.5; formed O-S in CC(=O)OS 255.4, C-H in CC(C)(C)CCC=O 416.7; ΔH 755.1 - 672.1 = 83.0 kJ/mol

CC(=O)OC(CCF)C(F)F + hydrogen peroxide (OO) -> OCF + CC(=O)OC(CO)C(F)F; broken C-C in CC(=O)OC(CCF)C(F)F 393.0, O-O in hydrogen peroxide (OO) 209.5; formed C-O in OCF 431.5, C-O in CC(=O)OC(CO)C(F)F 400.0; ΔH 602.5 - 831.5 = -229.0 kJ/mol